Calculated conformers (isolated molecules, atoms numbered as in the SMILES, hydrogens last, machine-learned potential, ±0.4 kJ/mol)

**C#Cc1ccc(N[C@H]2CCN[C@H]3NCCC[C@H]32)c(OC)c1**

conformer	shape	ΔE (kJ/mol)
1	C5-C6-N7-C8 -29°; C6-N7-C8-C9 176°; C6-C18-O19-C20 -179°; N7 on C8 equatorial; N13 on C12 equatorial; C16 on C17 axial; N11 on C12 axial; C8 on C17 equatorial	0.0
2	C5-C6-N7-C8 -26°; C6-N7-C8-C9 174°; C6-C18-O19-C20 94°; N7 on C8 equatorial; N13 on C12 equatorial; C16 on C17 axial; N11 on C12 axial; C8 on C17 equatorial	9.6
3	C5-C6-N7-C8 -83°; C6-N7-C8-C9 69°; C6-C18-O19-C20 178°; N7 on C8 equatorial; N13 on C12 equatorial; C16 on C17 axial; N11 on C12 axial; C8 on C17 equatorial	21.7

**C#Cc1ccc(N[C@H]2CCN[C@@H]3NCCC[C@H]32)c(OC)c1**

conformer	shape	ΔE (kJ/mol)
1	C5-C6-N7-C8 23°; C6-N7-C8-C9 66°; C6-C18-O19-C20 179°; N7 on C8 axial; N13 on C12 equatorial; C16 on C17 equatorial; N11 on C12 equatorial; C8 on C17 equatorial	0.0
2	C5-C6-N7-C8 21°; C6-N7-C8-C9 129°; C6-C18-O19-C20 -97°; N7 on C8 axial; N13 on C12 equatorial; C16 on C17 equatorial; N11 on C12 equatorial; C8 on C17 equatorial	13.0
3	C5-C6-N7-C8 -14°; C6-N7-C8-C9 89°; C6-C18-O19-C20 180°	29.6
4	C5-C6-N7-C8 16°; C6-N7-C8-C9 155°; C6-C18-O19-C20 -95°	51.5

**COC(=O)/C=C/C=C\C=C/NC(C)=O**

conformer	shape	ΔE (kJ/mol)
1	C1-O2-C3-O4 0°; O2-C3-C5-C6 180°; C5-C6-C7-C8 180°; C7-C8-C9-C10 180°; C9-C10-N11-C12 180°	0.0
2	C1-O2-C3-O4 0°; O2-C3-C5-C6 0°; C5-C6-C7-C8 180°; C7-C8-C9-C10 179°; C9-C10-N11-C12 180°	2.6
3	C1-O2-C3-O4 -1°; O2-C3-C5-C6 -174°; C5-C6-C7-C8 168°; C7-C8-C9-C10 -45°; C9-C10-N11-C12 173°	2.7
4	C1-O2-C3-O4 0°; O2-C3-C5-C6 -178°; C5-C6-C7-C8 -179°; C7-C8-C9-C10 176°; C9-C10-N11-C12 179°	4.7
5	C1-O2-C3-O4 0°; O2-C3-C5-C6 1°; C5-C6-C7-C8 -180°; C7-C8-C9-C10 180°; C9-C10-N11-C12 -179°	7.9

**C#C/C=C/CO[C@H](C=C)C(C)(C)C**

conformer	shape	ΔE (kJ/mol)
1	C3-C4-C5-O6 125°; C4-C5-O6-C7 -68°; C5-O6-C7-C8 -70°; O6-C7-C8-C9 122°; O6-C7-C10-C11 -179°	0.0
2	C3-C4-C5-O6 -1°; C4-C5-O6-C7 178°; C5-O6-C7-C8 -73°; O6-C7-C8-C9 122°; O6-C7-C10-C11 60°	0.2
3	C3-C4-C5-O6 -2°; C4-C5-O6-C7 174°; C5-O6-C7-C8 -80°; O6-C7-C8-C9 -14°; O6-C7-C10-C11 -63°	1.0
4	C3-C4-C5-O6 123°; C4-C5-O6-C7 -75°; C5-O6-C7-C8 -82°; O6-C7-C8-C9 -13°; O6-C7-C10-C11 57°	2.4
5	C3-C4-C5-O6 -125°; C4-C5-O6-C7 -175°; C5-O6-C7-C8 -70°; O6-C7-C8-C9 122°; O6-C7-C10-C11 60°	3.3

**C#C/C=C\CO[C@H](C=C)C(C)(C)C**

conformer	shape	ΔE (kJ/mol)
1	C3-C4-C5-O6 123°; C4-C5-O6-C7 -76°; C5-O6-C7-C8 -78°; O6-C7-C8-C9 119°; O6-C7-C10-C11 -180°	0.0
2	C3-C4-C5-O6 -141°; C4-C5-O6-C7 -176°; C5-O6-C7-C8 -70°; O6-C7-C8-C9 124°; O6-C7-C10-C11 -177°	4.1
3	C3-C4-C5-O6 -133°; C4-C5-O6-C7 -176°; C5-O6-C7-C8 -68°; O6-C7-C8-C9 125°; O6-C7-C10-C11 -178°	4.1
4	C3-C4-C5-O6 -120°; C4-C5-O6-C7 66°; C5-O6-C7-C8 -109°; O6-C7-C8-C9 -10°; O6-C7-C10-C11 180°	7.1

**O=C(OC1CC1)c1cccc(B(O)O)c1**

conformer	shape	ΔE (kJ/mol)
1	O1-C2-O3-C4 -2°; C2-O3-C4-C5 -165°; O1-C2-C7-C8 -2°; C10-C11-B12-O13 0°; C11-B12-O13-H24 -180°	0.0
2	O1-C2-O3-C4 -2°; C2-O3-C4-C5 -92°; O1-C2-C7-C8 -179°; C10-C11-B12-O13 -179°; C11-B12-O13-H24 -180°	0.8
3	O1-C2-O3-C4 2°; C2-O3-C4-C5 160°; O1-C2-C7-C8 -1°; C10-C11-B12-O13 27°; C11-B12-O13-H24 5°	3.6